**Computed reaction enthalpies from bond strengths (gas phase, 298.15 K, bond dissociation enthalpies in kcal/mol, ±0.5 kcal/mol)**

Oc1cc(Br)ccn1 + Cl -> Oc1cc(Cl)ccn1 + Br: ΔH 0.8 kcal/mol
  broken: C-Br in Oc1cc(Br)ccn1 81.4, Cl-H in Cl 103.0
  formed: C-Cl in Oc1cc(Cl)ccn1 96.4, Br-H in Br 87.2

Oc1cc(CF)ccn1 + OO -> OCF + Oc1ccnc(O)c1: ΔH -62.7 kcal/mol
  broken: C-C in Oc1cc(CF)ccn1 103.5, O-O in OO 50.1
  formed: C-O in OCF 103.1, C-O in Oc1ccnc(O)c1 113.2